**Calculated geometry (isolated molecules, Å, at the energy minimum)**

34
C14H18O2
C -1.4889 -0.7735 -0.8318
C 1.8100 0.5343 0.6870
H -0.7524 -2.1605 3.7634
C 1.1408 1.9279 -1.2038
H 0.6252 1.9382 1.7969
C 0.9240 0.9018 1.6997
H 0.8873 -2.4726 4.3188
O 1.4854 0.0101 -2.5548
C -1.7226 0.6042 -1.4398
H 1.9489 -2.7915 1.3385
H 2.6258 2.4772 0.1980
H 2.8308 -1.1092 -0.2326
H -3.3392 1.7407 -2.3386
H -1.5417 1.3626 -0.6735
H 0.2257 -3.4038 2.9804
C 0.7804 -1.3920 2.4664
H -2.1951 -0.9571 -0.0220
C 1.6612 -1.7539 1.4487
C 0.4181 -0.0494 2.5768
C 2.2955 1.5690 -0.3017
C 0.6758 0.8286 -2.1767
O 0.5720 2.9960 -1.1902
H -3.3719 0.0139 -2.7053
C 0.2534 -2.4146 3.4332
H -0.2697 0.2544 3.3556
C -3.1583 0.7483 -1.9266
C 2.1680 -0.8058 0.5668
H -0.8961 0.1267 -3.3908
H -0.4832 -0.8785 -0.4240
C -0.7597 0.8722 -2.6071
H -0.9630 1.8650 -3.0125
H 3.1047 1.1577 -0.9025
H -1.6294 -1.5509 -1.5856
H -3.8617 0.5846 -1.1106

Structure: Cc1ccc(CC(=O)C(=O)CC(C)C)cc1

25
C11H11ClO2
C 0.2249 3.4513 1.6527
O 1.7270 -2.6278 -0.8097
C -0.9325 -2.0835 0.2465
H 0.7649 3.9212 0.8296
Cl 0.9222 0.1644 -2.8209
H 1.2161 -1.1082 1.6247
H 0.8469 3.5266 2.5425
H -1.9525 2.4571 0.3616
C -0.6485 -0.6597 0.6675
O -1.3898 -2.3415 -2.1086
C -0.0892 2.0178 1.3303
H 0.6272 -1.9974 -3.6936
H 1.6954 1.2337 2.2228
C 0.9060 -2.1692 -1.5668
C 1.2564 -1.5843 -2.9121
C 0.5167 -0.3286 1.3527
H -1.9832 -2.3369 0.3684
C 0.7880 0.9946 1.6834
C -0.5883 -2.2085 -1.2131
H -0.3141 -2.7738 0.8180
H -2.4356 0.1172 -0.2319
H 2.3110 -1.7272 -3.1162
H -0.6850 4.0243 1.8208
C -1.5299 0.3595 0.3099
C -1.2541 1.6789 0.6415

Structure: Cc1ccc(CC(=O)C(=O)CCl)cc1

26
C11H12O2S
H 2.9202 0.8939 0.9989
H -0.6701 -2.0966 -0.5857
C -1.3334 -0.8429 1.7478
H -3.3321 2.4214 0.0303
S -1.2399 2.3459 -1.0377
H -3.5127 1.6450 -1.5753
C 2.3145 -0.4655 -0.5463
C -2.1912 0.3438 1.3877
H -0.8672 1.3267 -1.8226
C 0.1219 -1.4506 -0.2304
C 1.2877 -1.3056 -0.9744
C -2.7475 0.3656 -0.0447
H -1.1545 -0.8124 2.8200
O -2.4713 1.2470 2.1410
H 4.0367 0.6443 -1.1966
C 2.1397 0.2301 0.6500
H -1.8686 -1.7549 1.4866
H 0.8542 0.6509 2.3131
H 1.3998 -1.8530 -1.9018
C -2.9056 1.7155 -0.6788
H 4.3164 -1.0827 -1.0124
H 3.4091 -0.4879 -2.3970
C 0.9766 0.0898 1.3954
C 3.5876 -0.3376 -1.3339
C -0.0437 -0.7568 0.9659
O -3.0267 -0.6733 -0.5990

Structure: Cc1ccc(CC(=O)C(=O)CS)cc1

28
C11H14O2Si
H 1.8404 -0.0212 2.0269
H -2.6716 1.7576 3.3501
H -0.2596 -0.0490 3.3106
C 1.3297 -0.5937 -2.3024
H -3.5435 1.1229 1.9584
O 3.0064 -1.3233 -0.7710
H 1.4709 -2.7045 -2.1403
H 0.4880 -2.1105 -3.5173
C -0.1612 1.5673 -0.1857
C -2.6802 0.9644 2.6018
H -0.1393 2.0071 -1.1743
O 1.0783 0.3581 -3.0110
C -1.3481 1.5442 0.5404
H -2.2428 1.9780 0.1123
C -1.4055 0.9675 1.8068
H -2.8129 0.0194 3.1260
C 2.2770 0.9514 -0.4642
C 0.7544 -1.9540 -2.4731
H 2.2787 1.7254 -1.2290
C -0.2375 0.4102 2.3303
C 1.0016 1.0151 0.3450
C 0.9485 0.4293 1.6102
H -0.5045 -1.8150 -0.0149
H -1.8449 -1.2199 -1.9287
H 3.1556 1.0425 0.1697
C 2.3048 -0.4037 -1.1244
H -1.2747 -3.5298 -1.5301
Si -0.8079 -2.1357 -1.4220

Structure: Cc1ccc(CC(=O)C(=O)C[SiH3])cc1

16
C6H4F3NO2
C -0.2189 0.0176 0.3509
F -1.3675 -1.9435 2.1982
C 0.2526 0.4964 -1.0287
O 1.0785 -0.1281 -1.6420
C -0.0565 -1.7040 2.1879
H -0.2326 2.5594 -0.7730
H 1.5055 -1.1267 0.8645
C -0.4045 1.7746 -1.5103
C 0.0851 2.1899 -2.8178
H 0.2330 -2.0515 0.1094
O -1.0448 0.6566 0.9531
F 0.2066 -0.8001 3.1314
F 0.5606 -2.8389 2.5377
N 0.4629 2.5316 -3.8541
C 0.4245 -1.2584 0.8316
H -1.4844 1.6252 -1.5388

Structure: N#CCC(=O)C(=O)CC(F)(F)F

20
C8H9NO2
H 2.4080 2.3687 0.4882
C 0.6388 2.1539 1.5699
C 0.9314 0.5746 -1.0372
C 1.9209 1.6213 1.1132
C -2.0482 -1.7148 -0.4444
H 2.5499 1.3692 1.9624
C -1.2285 -0.4738 -0.6405
O 2.0940 -0.7200 0.6084
O 1.1019 1.6239 -1.6154
H -1.6890 -2.6229 -0.9052
H -1.7757 0.4568 -0.7092
H -0.1998 -0.3832 -2.5439
N -0.4007 2.5232 1.9146
H -3.1211 -1.6077 -0.4203
C 0.0242 -0.5287 -1.4889
C 1.6788 0.3639 0.2873
C -1.2535 -1.1553 0.7018
H -0.3676 -1.6957 1.0010
H -1.7852 -0.6648 1.5021
H 0.5215 -1.4885 -1.3439

Structure: N#CCC(=O)C(=O)CC1CC1